**Calculated vibrations (gas phase, harmonic)**

C=CO[C@H](/C=C/c1ccc(Cl)cc1)B(O)O, C11H12BClO3:

Vibrational wavenumbers, cm⁻¹: 20, 35, 48, 60, 79, 102, 144, 165, 168, 224, 232, 275, 298, 348, 379, 384, 414, 458, 487, 506, 524, 582, 602, 643, 655, 661, 706, 715, 738, 801, 837, 842, 847, 865, 885, 934, 963, 981, 984, 994, 1002, 1026, 1033, 1060, 1091, 1121, 1124, 1198, 1215, 1226, 1239, 1287, 1318, 1323, 1336, 1351, 1358, 1403, 1435, 1442, 1464, 1532, 1614, 1644, 1681, 1707, 2999, 3163, 3168, 3179, 3181, 3190, 3205, 3212, 3213, 3275, 3819, 3857
Zero-point energy: 134.8 kcal/mol
Entropy at 298.15 K (vibrations below 60 cm^-1 counted as 60): 535.2 J/(mol K)
Rotational constants (GHz): 0.969, 0.178, 0.159

C=CO[C@H](/C=C\c1ccc(Cl)cc1)C(=O)O, C12H11ClO3:

Vibrational wavenumbers, cm⁻¹: 33, 40, 57, 70, 92, 110, 139, 173, 201, 253, 282, 322, 326, 345, 401, 419, 451, 486, 549, 564, 615, 633, 649, 678, 694, 708, 724, 745, 775, 818, 850, 862, 872, 943, 973, 982, 991, 999, 1014, 1035, 1041, 1078, 1120, 1126, 1202, 1210, 1217, 1242, 1249, 1300, 1313, 1337, 1347, 1364, 1400, 1425, 1442, 1449, 1531, 1608, 1643, 1684, 1698, 1842, 3064, 3154, 3177, 3177, 3180, 3186, 3212, 3213, 3218, 3273, 3708
Zero-point energy: 129.1 kcal/mol
Entropy at 298.15 K (vibrations below 60 cm^-1 counted as 60): 517.5 J/(mol K)
Rotational constants (GHz): 0.842, 0.239, 0.220

C=CO[C@H](/C=C/c1ccc(Cl)cc1)C(=O)OC, C13H13ClO3:

Vibrational wavenumbers, cm⁻¹: 14, 30, 50, 53, 77, 84, 142, 149, 157, 166, 186, 210, 247, 251, 301, 340, 353, 390, 414, 431, 474, 507, 590, 631, 643, 696, 707, 714, 733, 778, 830, 837, 849, 857, 863, 892, 963, 981, 989, 997, 999, 1002, 1033, 1064, 1119, 1124, 1136, 1185, 1199, 1220, 1228, 1243, 1286, 1303, 1321, 1328, 1332, 1350, 1360, 1373, 1436, 1454, 1480, 1497, 1506, 1532, 1614, 1644, 1680, 1712, 1789, 3036, 3067, 3151, 3174, 3177, 3180, 3183, 3186, 3192, 3212, 3214, 3215, 3270
Zero-point energy: 146.4 kcal/mol
Entropy at 298.15 K (vibrations below 60 cm^-1 counted as 60): 557.9 J/(mol K)
Rotational constants (GHz): 1.065, 0.145, 0.136

C=CO[C@H](/C=C/c1ccc(Cl)cc1)C(F)(F)F, C12H10ClF3O:

Vibrational wavenumbers, cm⁻¹: 18, 35, 51, 61, 74, 95, 148, 164, 178, 215, 237, 271, 280, 328, 353, 387, 411, 414, 475, 505, 534, 564, 585, 638, 644, 703, 707, 727, 744, 813, 837, 846, 853, 874, 908, 956, 964, 982, 986, 998, 1010, 1034, 1116, 1123, 1127, 1186, 1199, 1218, 1228, 1245, 1288, 1315, 1321, 1326, 1348, 1360, 1368, 1408, 1436, 1446, 1532, 1615, 1644, 1683, 1714, 3028, 3171, 3179, 3180, 3183, 3192, 3213, 3215, 3218, 3275
Zero-point energy: 122.5 kcal/mol
Entropy at 298.15 K (vibrations below 60 cm^-1 counted as 60): 539.5 J/(mol K)
Rotational constants (GHz): 0.916, 0.159, 0.143

C=CO[C@H](/C=C\c1ccc(Cl)cc1)C(F)(F)F, C12H10ClF3O:

Vibrational wavenumbers, cm⁻¹: 33, 40, 54, 68, 85, 109, 131, 165, 187, 233, 268, 279, 300, 342, 366, 398, 418, 435, 466, 536, 552, 573, 584, 622, 642, 694, 700, 708, 746, 776, 815, 846, 849, 865, 912, 972, 985, 990, 993, 1002, 1035, 1054, 1083, 1121, 1125, 1182, 1200, 1213, 1217, 1233, 1255, 1310, 1312, 1334, 1336, 1359, 1413, 1425, 1448, 1450, 1531, 1609, 1643, 1681, 1700, 3075, 3154, 3177, 3183, 3184, 3204, 3213, 3218, 3218, 3271
Zero-point energy: 122.8 kcal/mol
Entropy at 298.15 K (vibrations below 60 cm^-1 counted as 60): 532.0 J/(mol K)
Rotational constants (GHz): 0.751, 0.211, 0.196

C=CO[C@H](/C=C\c1ccc(Cl)cc1)C(N)=O, C12H12ClNO2:

Vibrational wavenumbers, cm⁻¹: 30, 39, 56, 71, 92, 110, 141, 175, 199, 252, 280, 310, 316, 336, 347, 396, 420, 449, 482, 536, 549, 587, 624, 637, 642, 694, 708, 728, 738, 770, 817, 849, 854, 874, 944, 971, 984, 991, 999, 1020, 1035, 1044, 1072, 1111, 1119, 1127, 1204, 1211, 1226, 1246, 1300, 1314, 1339, 1347, 1365, 1400, 1426, 1443, 1449, 1531, 1608, 1609, 1643, 1682, 1696, 1765, 3071, 3150, 3172, 3176, 3179, 3181, 3210, 3210, 3212, 3272, 3605, 3747
Zero-point energy: 136.5 kcal/mol
Entropy at 298.15 K (vibrations below 60 cm^-1 counted as 60): 523.8 J/(mol K)
Rotational constants (GHz): 0.852, 0.239, 0.219